## Computed bond lengths and angles (gas phase, atoms numbered as in the SMILES, hydrogens last)

### C=CCCC(=N)NC(C)=O

{"bond": "C1=C2", "length_angstrom": 1.332}
{"bond": "C2-C3", "length_angstrom": 1.495}
{"bond": "C3-C4", "length_angstrom": 1.535}
{"bond": "C4-C5", "length_angstrom": 1.500}
{"bond": "C5=N6", "length_angstrom": 1.275}
{"bond": "C5-N7", "length_angstrom": 1.402}
{"bond": "N7-C8", "length_angstrom": 1.375}
{"bond": "C8-C9", "length_angstrom": 1.509}
{"bond": "C8=O10", "length_angstrom": 1.214}

{"angle": "C1-C2-C3", "value_degrees": 124.4}
{"angle": "C2-C3-C4", "value_degrees": 111.1}
{"angle": "C3-C4-C5", "value_degrees": 111.8}
{"angle": "C4-C5-N6", "value_degrees": 126.3}
{"angle": "C4-C5-N7", "value_degrees": 119.0}
{"angle": "N6-C5-N7", "value_degrees": 114.7}
{"angle": "C5-N7-C8", "value_degrees": 130.1}
{"angle": "N7-C8-C9", "value_degrees": 113.7}
{"angle": "N7-C8-O10", "value_degrees": 124.2}
{"angle": "C9-C8-O10", "value_degrees": 122.1}

### CCn1nc(C(C)(C)[C@H](C)CCl)c(C(C)C)c1[C@H](C)CCl

{"bond": "C1-C2", "length_angstrom": 1.517}
{"bond": "C2-N3", "length_angstrom": 1.456}
{"bond": "N3:N4", "length_angstrom": 1.341}
{"bond": "N4:C5", "length_angstrom": 1.330}
{"bond": "C5-C6", "length_angstrom": 1.517}
{"bond": "C6-C7", "length_angstrom": 1.536}
{"bond": "C6-C8", "length_angstrom": 1.532}
{"bond": "C6-C9", "length_angstrom": 1.557}
{"bond": "C9-C10", "length_angstrom": 1.525}
{"bond": "C9-C11", "length_angstrom": 1.522}
{"bond": "C11-Cl12", "length_angstrom": 1.794}
{"bond": "C5:C13", "length_angstrom": 1.419}
{"bond": "C13-C14", "length_angstrom": 1.510}
{"bond": "C14-C15", "length_angstrom": 1.531}
{"bond": "C14-C16", "length_angstrom": 1.530}
{"bond": "C13:C17", "length_angstrom": 1.394}
{"bond": "C17-C18", "length_angstrom": 1.506}
{"bond": "C18-C19", "length_angstrom": 1.529}
{"bond": "C18-C20", "length_angstrom": 1.527}
{"bond": "C20-Cl21", "length_angstrom": 1.790}
{"bond": "C17:N3", "length_angstrom": 1.360}

{"angle": "C1-C2-N3", "value_degrees": 111.6}
{"angle": "C2-N3-N4", "value_degrees": 116.2}
{"angle": "C2-N3-C17", "value_degrees": 131.6}
{"angle": "N4-N3-C17", "value_degrees": 112.1}
{"angle": "N3-N4-C5", "value_degrees": 106.3}
{"angle": "N4-C5-C6", "value_degrees": 118.9}
{"angle": "N4-C5-C13", "value_degrees": 110.6}
{"angle": "C6-C5-C13", "value_degrees": 130.5}
{"angle": "C5-C6-C7", "value_degrees": 109.3}
{"angle": "C5-C6-C8", "value_degrees": 109.5}
{"angle": "C5-C6-C9", "value_degrees": 109.0}
{"angle": "C7-C6-C8", "value_degrees": 107.2}
{"angle": "C7-C6-C9", "value_degrees": 110.7}
{"angle": "C8-C6-C9", "value_degrees": 110.9}

### CCn1nc(C(C)(C)[C@H](C)CCl)c(C(C)C)c1[C@@H](C)CCl

{"bond": "C1-C2", "length_angstrom": 1.519}
{"bond": "C2-N3", "length_angstrom": 1.452}
{"bond": "N3:N4", "length_angstrom": 1.342}
{"bond": "N4:C5", "length_angstrom": 1.331}
{"bond": "C5-C6", "length_angstrom": 1.517}
{"bond": "C6-C7", "length_angstrom": 1.531}
{"bond": "C6-C8", "length_angstrom": 1.537}
{"bond": "C6-C9", "length_angstrom": 1.555}
{"bond": "C9-C10", "length_angstrom": 1.525}
{"bond": "C9-C11", "length_angstrom": 1.528}
{"bond": "C11-Cl12", "length_angstrom": 1.796}
{"bond": "C5:C13", "length_angstrom": 1.422}
{"bond": "C13-C14", "length_angstrom": 1.509}
{"bond": "C14-C15", "length_angstrom": 1.531}
{"bond": "C14-C16", "length_angstrom": 1.530}
{"bond": "C13:C17", "length_angstrom": 1.391}
{"bond": "C17-C18", "length_angstrom": 1.504}
{"bond": "C18-C19", "length_angstrom": 1.528}
{"bond": "C18-C20", "length_angstrom": 1.526}
{"bond": "C20-Cl21", "length_angstrom": 1.789}
{"bond": "C17:N3", "length_angstrom": 1.360}

{"angle": "C1-C2-N3", "value_degrees": 111.8}
{"angle": "C2-N3-N4", "value_degrees": 116.6}
{"angle": "C2-N3-C17", "value_degrees": 131.0}
{"angle": "N4-N3-C17", "value_degrees": 112.2}
{"angle": "N3-N4-C5", "value_degrees": 106.1}
{"angle": "N4-C5-C6", "value_degrees": 119.2}
{"angle": "N4-C5-C13", "value_degrees": 110.6}
{"angle": "C6-C5-C13", "value_degrees": 130.2}
{"angle": "C5-C6-C7", "value_degrees": 109.6}
{"angle": "C5-C6-C8", "value_degrees": 109.3}
{"angle": "C5-C6-C9", "value_degrees": 108.5}
{"angle": "C7-C6-C8", "value_degrees": 107.0}
{"angle": "C7-C6-C9", "value_degrees": 112.0}
{"angle": "C8-C6-C9", "value_degrees": 110.4}

### CC(=O)[C@]1(C(C)(C)C)[C@@H](F)C[C@@H]2NCO[C@@H]21

{"bond": "C1-C2", "length_angstrom": 1.514}
{"bond": "C2=O3", "length_angstrom": 1.215}
{"bond": "C2-C4", "length_angstrom": 1.553}
{"bond": "C4-C5", "length_angstrom": 1.580}
{"bond": "C5-C6", "length_angstrom": 1.537}
{"bond": "C5-C7", "length_angstrom": 1.532}
{"bond": "C5-C8", "length_angstrom": 1.532}
{"bond": "C4-C9", "length_angstrom": 1.548}
{"bond": "C9-F10", "length_angstrom": 1.403}
{"bond": "C9-C11", "length_angstrom": 1.508}
{"bond": "C11-C12", "length_angstrom": 1.525}
{"bond": "C12-N13", "length_angstrom": 1.461}
{"bond": "N13-C14", "length_angstrom": 1.439}
{"bond": "C14-O15", "length_angstrom": 1.430}
{"bond": "O15-C16", "length_angstrom": 1.425}
{"bond": "C16-C4", "length_angstrom": 1.563}
{"bond": "C16-C12", "length_angstrom": 1.563}

{"angle": "C1-C2-O3", "value_degrees": 117.6}
{"angle": "C1-C2-C4", "value_degrees": 123.0}
{"angle": "O3-C2-C4", "value_degrees": 119.4}
{"angle": "C2-C4-C5", "value_degrees": 108.1}
{"angle": "C2-C4-C9", "value_degrees": 105.0}
{"angle": "C2-C4-C16", "value_degrees": 113.3}
{"angle": "C5-C4-C9", "value_degrees": 113.1}
{"angle": "C5-C4-C16", "value_degrees": 114.5}
{"angle": "C9-C4-C16", "value_degrees": 102.4}
{"angle": "C4-C5-C6", "value_degrees": 112.9}
{"angle": "C4-C5-C7", "value_degrees": 109.2}
{"angle": "C4-C5-C8", "value_degrees": 112.1}
{"angle": "C6-C5-C7", "value_degrees": 108.5}
{"angle": "C6-C5-C8", "value_degrees": 105.8}

### CC(=O)NCNC(=O)[C@H](C)N

{"bond": "C1-C2", "length_angstrom": 1.507}
{"bond": "C2=O3", "length_angstrom": 1.219}
{"bond": "C2-N4", "length_angstrom": 1.363}
{"bond": "N4-C5", "length_angstrom": 1.442}
{"bond": "C5-N6", "length_angstrom": 1.443}
{"bond": "N6-C7", "length_angstrom": 1.350}
{"bond": "C7=O8", "length_angstrom": 1.224}
{"bond": "C7-C9", "length_angstrom": 1.522}
{"bond": "C9-C10", "length_angstrom": 1.522}
{"bond": "C9-N11", "length_angstrom": 1.461}

{"angle": "C1-C2-O3", "value_degrees": 122.2}
{"angle": "C1-C2-N4", "value_degrees": 115.9}
{"angle": "O3-C2-N4", "value_degrees": 121.9}
{"angle": "C2-N4-C5", "value_degrees": 119.4}
{"angle": "N4-C5-N6", "value_degrees": 113.3}
{"angle": "C5-N6-C7", "value_degrees": 119.1}
{"angle": "N6-C7-O8", "value_degrees": 122.8}
{"angle": "N6-C7-C9", "value_degrees": 115.9}
{"angle": "O8-C7-C9", "value_degrees": 121.2}
{"angle": "C7-C9-C10", "value_degrees": 108.1}
{"angle": "C7-C9-N11", "value_degrees": 111.2}
{"angle": "C10-C9-N11", "value_degrees": 109.5}

### CSc1cc(OC(C)=O)ccn1

{"bond": "C1-S2", "length_angstrom": 1.796}
{"bond": "S2-C3", "length_angstrom": 1.757}
{"bond": "C3:C4", "length_angstrom": 1.401}
{"bond": "C4:C5", "length_angstrom": 1.376}
{"bond": "C5-O6", "length_angstrom": 1.384}
{"bond": "O6-C7", "length_angstrom": 1.369}
{"bond": "C7-C8", "length_angstrom": 1.497}
{"bond": "C7=O9", "length_angstrom": 1.196}
{"bond": "C5:C10", "length_angstrom": 1.392}
{"bond": "C10:C11", "length_angstrom": 1.383}
{"bond": "C11:N12", "length_angstrom": 1.341}
{"bond": "N12:C3", "length_angstrom": 1.328}

{"angle": "C1-S2-C3", "value_degrees": 100.9}
{"angle": "S2-C3-C4", "value_degrees": 117.2}
{"angle": "S2-C3-N12", "value_degrees": 119.3}
{"angle": "C4-C3-N12", "value_degrees": 123.5}
{"angle": "C3-C4-C5", "value_degrees": 117.7}
{"angle": "C4-C5-O6", "value_degrees": 117.1}
{"angle": "C4-C5-C10", "value_degrees": 120.3}
{"angle": "O6-C5-C10", "value_degrees": 122.5}
{"angle": "C5-O6-C7", "value_degrees": 118.6}
{"angle": "O6-C7-C8", "value_degrees": 109.7}
{"angle": "O6-C7-O9", "value_degrees": 123.8}
{"angle": "C8-C7-O9", "value_degrees": 126.5}
{"angle": "C5-C10-C11", "value_degrees": 116.9}
{"angle": "C10-C11-N12", "value_degrees": 124.5}